Deprotonation enthalpies (calculated, gas phase, 298.15 K, from a machine-learned potential, ±0.03 eV):

O=C1CCC(C(F)(F)F)CC1Br:

ion formed	atom	deprotonation enthalpy (eV)
O=C1CCC(C(F)(F)F)C[C-]1Br	C	15.179
O=C1[CH-]CC(C(F)(F)F)CC1Br	C	15.236

N#Cc1c(Cc2nnno2)cccc1C(=O)CCl:

ion formed	atom	deprotonation enthalpy (eV)
N#Cc1c(Cc2nnno2)cccc1C(=O)[CH-]Cl	C	14.777